Computed conformers of C=C[C@H]1C[C@H]2C[C@H]3CCCC[C@H]3C[C@H]2[C@@H]1Sc1cc(N)cc(O)n1 (gas phase, atoms numbered as in the SMILES, hydrogens last, from a machine-learned potential, ±0.1 kcal/mol)

conformer: shape | energy above the lowest (kcal/mol)
1: C1-C2-C3-C4 -132°; C14-C15-S16-C17 74°; C15-S16-C17-C18 -177°; C18-C19-N20-H49 160°; C21-C22-O23-H52 -179°; C4 on C5 axial; C8 on C7 axial; C11 on C12 equatorial; C15 on C14 equatorial; C6 on C7 equatorial; C13 on C12 axial | 0.00
2: C1-C2-C3-C4 5°; C14-C15-S16-C17 -57°; C15-S16-C17-C18 171°; C18-C19-N20-H49 -159°; C21-C22-O23-H52 179° | 1.81
3: C1-C2-C3-C4 -122°; C14-C15-S16-C17 -60°; C15-S16-C17-C18 178°; C18-C19-N20-H49 -160°; C21-C22-O23-H52 -180° | 2.67
4: C1-C2-C3-C4 -120°; C14-C15-S16-C17 -66°; C15-S16-C17-C18 -172°; C18-C19-N20-H49 -160°; C21-C22-O23-H52 -179° | 2.68
5: C1-C2-C3-C4 120°; C14-C15-S16-C17 83°; C15-S16-C17-C18 -154°; C18-C19-N20-H49 -161°; C21-C22-O23-H52 -179° | 2.70